**Calculated conformers (gas phase, atoms numbered as in the SMILES, hydrogens last, from a machine-learned potential, ±0.1 kcal/mol)**

O=C(N[C@H]1C[C@H]2SCC[C@@H]3CNCC[C@]32O1)[C@@H]1CC[C@@H](Cl)CC1

conformer	shape	ΔE (kcal/mol)
1	O1-C2-N3-C4 175°; C2-N3-C4-C5 -180°; O1-C2-C17-C18 47°	0.00
2	O1-C2-N3-C4 -8°; C2-N3-C4-C5 70°; O1-C2-C17-C18 58°	0.24
3	O1-C2-N3-C4 -7°; C2-N3-C4-C5 70°; O1-C2-C17-C18 -60°	1.15
4	O1-C2-N3-C4 -9°; C2-N3-C4-C5 69°; O1-C2-C17-C18 -67°	1.19
5	O1-C2-N3-C4 -8°; C2-N3-C4-C5 68°; O1-C2-C17-C18 -102°	1.73

O=C(N[C@H]1C[C@H]2SCC[C@@H]3CNCC[C@@]32O1)[C@@H]1CC[C@@H](Cl)CC1

conformer	shape	ΔE (kcal/mol)
1	O1-C2-N3-C4 -3°; C2-N3-C4-C5 68°; O1-C2-C17-C18 46°	0.00
2	O1-C2-N3-C4 10°; C2-N3-C4-C5 -55°; O1-C2-C17-C18 50°	0.50
3	O1-C2-N3-C4 6°; C2-N3-C4-C5 -52°; O1-C2-C17-C18 75°	0.62
4	O1-C2-N3-C4 -11°; C2-N3-C4-C5 152°; O1-C2-C17-C18 -137°	0.65
5	O1-C2-N3-C4 -3°; C2-N3-C4-C5 121°; O1-C2-C17-C18 41°	2.12